Computed bond lengths and angles (gas phase, atoms numbered as in the SMILES, hydrogens last)

CCc1c(S(=O)(=O)Nc2ccccc2)nnc(F)c1[C@@H](C)NC

bond: length (Å)
C1-C2: 1.528
C2-C3: 1.505
C3:C4: 1.412
C4-S5: 1.793
S5=O6: 1.425
S5=O7: 1.425
S5-N8: 1.627
N8-C9: 1.430
C9:C10: 1.392
C10:C11: 1.390
C11:C12: 1.390
C12:C13: 1.391
C13:C14: 1.390
C4:N15: 1.318
N15:N16: 1.335
N16:C17: 1.304
C17-F18: 1.334
C17:C19: 1.403
C19-C20: 1.523
C20-C21: 1.524
C20-N22: 1.453
N22-C23: 1.455
C19:C3: 1.388
C14:C9: 1.392

angle: value (degrees)
C1-C2-C3: 112.1
C2-C3-C4: 122.3
C2-C3-C19: 122.4
C4-C3-C19: 115.3
C3-C4-S5: 121.6
C3-C4-N15: 125.5
S5-C4-N15: 112.8
C4-S5-O6: 106.5
C4-S5-O7: 107.4
C4-S5-N8: 105.7
O6-S5-O7: 121.3
O6-S5-N8: 106.9
O7-S5-N8: 108.2
S5-N8-C9: 121.5

N#C[P@@H]CC1CC1

bond: length (Å)
N1#C2: 1.160
C2-P3: 1.788
P3-C4: 1.849
C4-C5: 1.502
C5-C6: 1.500
C6-C7: 1.506
C7-C5: 1.501

angle: value (degrees)
N1-C2-P3: 175.7
C2-P3-C4: 98.2
P3-C4-C5: 115.9
C4-C5-C6: 119.0
C4-C5-C7: 119.2
C6-C5-C7: 60.2
C5-C6-C7: 59.9
C6-C7-C5: 59.9

O=[N+]([O-])[C@@H](O)c1nccnn1

bond: length (Å)
O1=N2: 1.218
N2-O3: 1.215
N2-C4: 1.545
C4-O5: 1.359
C4-C6: 1.512
C6:N7: 1.337
N7:C8: 1.322
C8:C9: 1.397
C9:N10: 1.326
N10:N11: 1.331
N11:C6: 1.325

angle: value (degrees)
O1-N2-O3: 126.8
O1-N2-C4: 116.6
O3-N2-C4: 116.5
N2-C4-O5: 110.4
N2-C4-C6: 105.2
O5-C4-C6: 113.4
C4-C6-N7: 118.2
C4-C6-N11: 114.6
N7-C6-N11: 127.2
C6-N7-C8: 113.9
N7-C8-C9: 120.8
C8-C9-N10: 121.9
C9-N10-N11: 117.5
N10-N11-C6: 118.7